## Calculated acidities of O=C(O)CCC(=O)OP(=O)(O)O (isolated molecules, 298.15 K, from a machine-learned potential, ±2 kJ/mol)

ion formed,atom,deprotonation enthalpy (kJ/mol)
O=C(O)CCC(=O)OP(=O)([O-])O,O,1307.4
O=C([O-])CCC(=O)OP(=O)(O)O,O,1319.2
O=C(O)C[CH-]C(=O)OP(=O)(O)O,C,1361.6